Conformers, calculated (isolated molecules, atoms numbered as in the SMILES, hydrogens last, ±0.004 eV)

**C=CC[C@H](C=C)OC/C=C/CCl**

conformer: shape | ΔE (eV)
1: C1-C2-C3-C4 -119°; C2-C3-C4-C5 -173°; C3-C4-C5-C6 121°; C3-C4-O7-C8 -166°; C4-O7-C8-C9 72° | 0.000
2: C1-C2-C3-C4 -117°; C2-C3-C4-C5 -62°; C3-C4-C5-C6 121°; C3-C4-O7-C8 -166°; C4-O7-C8-C9 -175° | 0.005
3: C1-C2-C3-C4 -117°; C2-C3-C4-C5 -64°; C3-C4-C5-C6 120°; C3-C4-O7-C8 -177°; C4-O7-C8-C9 -106° | 0.029
4: C1-C2-C3-C4 123°; C2-C3-C4-C5 -64°; C3-C4-C5-C6 124°; C3-C4-O7-C8 -164°; C4-O7-C8-C9 83° | 0.033
5: C1-C2-C3-C4 -115°; C2-C3-C4-C5 -172°; C3-C4-C5-C6 121°; C3-C4-O7-C8 -163°; C4-O7-C8-C9 -173° | 0.038

**C=CC[C@H](C=C)OC/C=C/CN**

1: C1-C2-C3-C4 -116°; C2-C3-C4-C5 -62°; C3-C4-C5-C6 119°; C3-C4-O7-C8 -168°; C4-O7-C8-C9 175° | 0.000
2: C1-C2-C3-C4 123°; C2-C3-C4-C5 -64°; C3-C4-C5-C6 123°; C3-C4-O7-C8 -168°; C4-O7-C8-C9 175° | 0.008
3: C1-C2-C3-C4 -110°; C2-C3-C4-C5 -57°; C3-C4-C5-C6 -107°; C3-C4-O7-C8 -156°; C4-O7-C8-C9 75° | 0.015
4: C1-C2-C3-C4 3°; C2-C3-C4-C5 -168°; C3-C4-C5-C6 121°; C3-C4-O7-C8 -167°; C4-O7-C8-C9 75° | 0.017
5: C1-C2-C3-C4 -119°; C2-C3-C4-C5 -170°; C3-C4-C5-C6 -108°; C3-C4-O7-C8 -157°; C4-O7-C8-C9 -178° | 0.026

**C=CC[C@H](C=C)OC/C=C/Cc1ccccc1**

1: C1-C2-C3-C4 120°; C2-C3-C4-C5 -177°; C3-C4-C5-C6 120°; C3-C4-O7-C8 -165°; C4-O7-C8-C9 -179° | 0.000
2: C1-C2-C3-C4 -111°; C2-C3-C4-C5 -170°; C3-C4-C5-C6 -121°; C3-C4-O7-C8 -117°; C4-O7-C8-C9 -67° | 0.003
3: C1-C2-C3-C4 -118°; C2-C3-C4-C5 -171°; C3-C4-C5-C6 120°; C3-C4-O7-C8 -165°; C4-O7-C8-C9 82° | 0.008
4: C1-C2-C3-C4 -116°; C2-C3-C4-C5 -64°; C3-C4-C5-C6 117°; C3-C4-O7-C8 -169°; C4-O7-C8-C9 172° | 0.009
5: C1-C2-C3-C4 123°; C2-C3-C4-C5 -63°; C3-C4-C5-C6 124°; C3-C4-O7-C8 -167°; C4-O7-C8-C9 179° | 0.014

**C=CC[C@H](C=C)OC/C=C\Cc1ccccc1**

1: C1-C2-C3-C4 113°; C2-C3-C4-C5 180°; C3-C4-C5-C6 116°; C3-C4-O7-C8 -170°; C4-O7-C8-C9 177° | 0.000
2: C1-C2-C3-C4 122°; C2-C3-C4-C5 -172°; C3-C4-C5-C6 -106°; C3-C4-O7-C8 -156°; C4-O7-C8-C9 -168° | 0.050
3: C1-C2-C3-C4 -119°; C2-C3-C4-C5 63°; C3-C4-C5-C6 120°; C3-C4-O7-C8 -166°; C4-O7-C8-C9 -174° | 0.069
4: C1-C2-C3-C4 -122°; C2-C3-C4-C5 -175°; C3-C4-C5-C6 119°; C3-C4-O7-C8 -167°; C4-O7-C8-C9 175° | 0.079
5: C1-C2-C3-C4 -116°; C2-C3-C4-C5 -70°; C3-C4-C5-C6 109°; C3-C4-O7-C8 -81°; C4-O7-C8-C9 -71° | 0.092

**C=CC[C@H](C=C)OC/C=C/F**

1: C1-C2-C3-C4 119°; C2-C3-C4-C5 -173°; C3-C4-C5-C6 -110°; C3-C4-O7-C8 -156°; C4-O7-C8-C9 -171° | 0.000
2: C1-C2-C3-C4 119°; C2-C3-C4-C5 -173°; C3-C4-C5-C6 -108°; C3-C4-O7-C8 -157°; C4-O7-C8-C9 -174° | 0.003
3: C1-C2-C3-C4 119°; C2-C3-C4-C5 -173°; C3-C4-C5-C6 -108°; C3-C4-O7-C8 -156°; C4-O7-C8-C9 -171° | 0.008
4: C1-C2-C3-C4 -119°; C2-C3-C4-C5 -174°; C3-C4-C5-C6 120°; C3-C4-O7-C8 -168°; C4-O7-C8-C9 175° | 0.017
5: C1-C2-C3-C4 -126°; C2-C3-C4-C5 64°; C3-C4-C5-C6 -111°; C3-C4-O7-C8 -156°; C4-O7-C8-C9 -172° | 0.038

**C=CC[C@H](C=C)OC/C=C\N**

1: C1-C2-C3-C4 -119°; C2-C3-C4-C5 -175°; C3-C4-C5-C6 119°; C3-C4-O7-C8 -170°; C4-O7-C8-C9 66°; hydrogen bond N11-H···O7 2.20 Å | 0.000
2: C1-C2-C3-C4 -120°; C2-C3-C4-C5 -175°; C3-C4-C5-C6 119°; C3-C4-O7-C8 -165°; C4-O7-C8-C9 176°; hydrogen bond N11-H···O7 2.17 Å | 0.030
3: C1-C2-C3-C4 115°; C2-C3-C4-C5 64°; C3-C4-C5-C6 -107°; C3-C4-O7-C8 -160°; C4-O7-C8-C9 -168°; hydrogen bond N11-H···O7 2.05 Å | 0.077
4: C1-C2-C3-C4 -117°; C2-C3-C4-C5 65°; C3-C4-C5-C6 119°; C3-C4-O7-C8 -167°; C4-O7-C8-C9 -179°; hydrogen bond N11-H···O7 2.20 Å | 0.079
5: C1-C2-C3-C4 -118°; C2-C3-C4-C5 -66°; C3-C4-C5-C6 114°; C3-C4-O7-C8 -171°; C4-O7-C8-C9 174°; hydrogen bond N11-H···O7 2.13 Å | 0.086